Effects of one substituent (calculated, gas phase, 298.15 K, machine-learned potential, ±2 kJ/mol)

Bond dissociation enthalpy:

| substituent | molecule | product | bond dissociation enthalpy (kJ/mol) |
| --- | --- | --- | --- |
| methylsulfonyl | CS(=O)(=O)CC(O)C#N | CS(=O)(=O)[CH]C(O)C#N + [H] | 432 |
| silyl | N#CC(O)C[SiH3] | N#CC(O)[CH][SiH3] + [H] | 416 |
| phenyl | N#CC(O)Cc1ccccc1 | N#CC(O)[CH]c1ccccc1 + [H] | 382 |
| trifluoromethoxy | N#CC(O)COC(F)(F)F | N#CC(O)[CH]OC(F)(F)F + [H] | 421 |
| 4-methoxyphenyl | COc1ccc(CC(O)C#N)cc1 | COc1ccc([CH]C(O)C#N)cc1 + [H] | 378 |
| 4-methylphenyl | Cc1ccc(CC(O)C#N)cc1 | Cc1ccc([CH]C(O)C#N)cc1 + [H] | 380 |
| methoxymethyl | COCCC(O)C#N | COC[CH]C(O)C#N + [H] | 426 |
| tert-butyl | CC(C)(C)CC(O)C#N | CC(C)(C)[CH]C(O)C#N + [H] | 416 |
| isopropyl | CC(C)CC(O)C#N | CC(C)[CH]C(O)C#N + [H] | 425 |
| H | CC(O)C#N | [CH2]C(O)C#N + [H] | 434 |
| methyl | CCC(O)C#N | C[CH]C(O)C#N + [H] | 421 |
| 2-furyl | N#CC(O)Cc1ccco1 | N#CC(O)[CH]c1ccco1 + [H] | 365 |

| substituent | molecule | product | bond dissociation enthalpy (kJ/mol) |
| --- | --- | --- | --- |
| methyl | CCC(C)CCc1ccccc1 | CC[CH]CCc1ccccc1 + [CH3] | 367 |
| mercapto | CC(CS)CCc1ccccc1 | [CH3] + SC[CH]CCc1ccccc1 | 366 |
| aminomethyl | CC(CCN)CCc1ccccc1 | [CH3] + NCC[CH]CCc1ccccc1 | 369 |
| carbamoyl | CC(CCc1ccccc1)CC(N)=O | [CH3] + NC(=O)C[CH]CCc1ccccc1 | 366 |
| methylthio | CSCC(C)CCc1ccccc1 | CSC[CH]CCc1ccccc1 + [CH3] | 361 |
| formyl | CC(CC=O)CCc1ccccc1 | [CH3] + O=CC[CH]CCc1ccccc1 | 369 |
| acetyl | CC(=O)CC(C)CCc1ccccc1 | CC(=O)C[CH]CCc1ccccc1 + [CH3] | 363 |
| chloro | CC(CCl)CCc1ccccc1 | [CH3] + ClC[CH]CCc1ccccc1 | 369 |
| acetoxy | CC(=O)OCC(C)CCc1ccccc1 | CC(=O)OC[CH]CCc1ccccc1 + [CH3] | 365 |
| carboxy | CC(CCc1ccccc1)CC(=O)O | [CH3] + O=C(O)C[CH]CCc1ccccc1 | 371 |
| tert-butyl | CC(CCc1ccccc1)CC(C)(C)C | [CH3] + CC(C)(C)C[CH]CCc1ccccc1 | 360 |
| cyano | CC(CC#N)CCc1ccccc1 | [CH3] + N#CC[CH]CCc1ccccc1 | 374 |

Loss of hydrogen from the alcohol:

| substituent | molecule | product | reaction enthalpy (kJ/mol) |
| --- | --- | --- | --- |
| methoxymethyl | COCCC(=O)C(O)CCl | COCCC(=O)C(=O)CCl + [H][H] | 96 |
| dimethylphosphino | CP(C)CC(=O)C(O)CCl | CP(C)CC(=O)C(=O)CCl + [H][H] | 92 |
| H | CC(=O)C(O)CCl | CC(=O)C(=O)CCl + [H][H] | 94 |
| methylthio | CSCC(=O)C(O)CCl | CSCC(=O)C(=O)CCl + [H][H] | 93 |
| methylsulfonyl | CS(=O)(=O)CC(=O)C(O)CCl | CS(=O)(=O)CC(=O)C(=O)CCl + [H][H] | 103 |
| chloromethyl | O=C(CCCl)C(O)CCl | O=C(CCl)C(=O)CCCl + [H][H] | 97 |
| aminomethyl | NCCC(=O)C(O)CCl | NCCC(=O)C(=O)CCl + [H][H] | 92 |